Calculated conformers (gas phase, atoms numbered as in the SMILES, hydrogens last, from a machine-learned potential, ±0.1 kcal/mol)

N#C/C=C/C=C\C=C\c1ccc(F)cc1:

conformer: shape, relative energy (kcal/mol)
1: C3-C4-C5-C6 180°; C5-C6-C7-C8 -180°; C7-C8-C9-C10 -177°, 0.00
2: C3-C4-C5-C6 172°; C5-C6-C7-C8 -40°; C7-C8-C9-C10 168°, 3.28
3: C3-C4-C5-C6 -37°; C5-C6-C7-C8 175°; C7-C8-C9-C10 -5°, 3.35

N#C/C=C/C=C/C=C\c1ccccc1:

1: C3-C4-C5-C6 -179°; C5-C6-C7-C8 -176°; C7-C8-C9-C10 -141°, 0.00
2: C3-C4-C5-C6 180°; C5-C6-C7-C8 -180°; C7-C8-C9-C10 -90°, 1.71
3: C3-C4-C5-C6 -19°; C5-C6-C7-C8 -176°; C7-C8-C9-C10 -139°, 3.17
4: C3-C4-C5-C6 179°; C5-C6-C7-C8 33°; C7-C8-C9-C10 47°, 3.86
5: C3-C4-C5-C6 -30°; C5-C6-C7-C8 -37°; C7-C8-C9-C10 -45°, 7.32

N#CC/C=C/C=C\C=C\C(=O)O:

1: C2-C3-C4-C5 0°; C4-C5-C6-C7 180°; C6-C7-C8-C9 180°; C8-C9-C10-O11 0°; C9-C10-O12-H21 180°, 0.00
2: C2-C3-C4-C5 124°; C4-C5-C6-C7 180°; C6-C7-C8-C9 -180°; C8-C9-C10-O11 0°; C9-C10-O12-H21 180°, 0.37
3: C2-C3-C4-C5 -123°; C4-C5-C6-C7 -180°; C6-C7-C8-C9 179°; C8-C9-C10-O11 -180°; C9-C10-O12-H21 180°, 0.90
4: C2-C3-C4-C5 1°; C4-C5-C6-C7 -43°; C6-C7-C8-C9 173°; C8-C9-C10-O11 2°; C9-C10-O12-H21 180°, 2.35
5: C2-C3-C4-C5 -121°; C4-C5-C6-C7 42°; C6-C7-C8-C9 -173°; C8-C9-C10-O11 -1°; C9-C10-O12-H21 180°, 3.31

N#CC/C=C/C=C/C=C\C=O:

1: C2-C3-C4-C5 0°; C4-C5-C6-C7 180°; C6-C7-C8-C9 -180°; C8-C9-C10-O11 180°, 0.00
2: C2-C3-C4-C5 123°; C4-C5-C6-C7 -179°; C6-C7-C8-C9 -180°; C8-C9-C10-O11 2°, 0.86
3: C2-C3-C4-C5 0°; C4-C5-C6-C7 -23°; C6-C7-C8-C9 -178°; C8-C9-C10-O11 1°, 2.78
4: C2-C3-C4-C5 0°; C4-C5-C6-C7 179°; C6-C7-C8-C9 -41°; C8-C9-C10-O11 170°, 2.97
5: C2-C3-C4-C5 -123°; C4-C5-C6-C7 -30°; C6-C7-C8-C9 -179°; C8-C9-C10-O11 179°, 3.98